## Geometry (computed, isolated molecules, Å, at the energy minimum)

26
C10H12F2OS
C 0.0097 -2.0808 2.1254
C -1.8620 -1.5713 0.5490
O 0.4695 0.3440 -3.5125
H 1.0378 2.1795 1.7305
S 1.8407 0.0488 0.9281
C -2.4175 -0.8271 -0.4821
H 1.9786 0.2763 -2.0856
C -0.3819 0.4852 -0.6627
C 1.2470 0.9708 -2.5066
H 1.0421 -2.3786 1.9667
H -2.4198 -2.3676 1.0174
C -0.5712 -1.2922 0.9844
F -0.0337 -1.3390 3.2722
H -3.4212 -1.0391 -0.8217
H 1.0418 2.0928 -0.6992
F -0.7266 -3.1962 2.3633
C 1.5150 1.3122 2.1813
C -1.6833 0.1909 -1.0755
C 0.1769 -0.2704 0.3820
H 0.0294 -0.4130 -3.1189
H 2.4841 1.6013 2.5818
C 0.3893 1.5545 -1.3861
H 0.8953 0.9072 2.9754
H -2.1178 0.7741 -1.8767
H -0.3110 2.2665 -1.8231
H 1.7886 1.7713 -3.0066

Structure: CSc1c(CCO)cccc1C(F)F

46
C17H23BNO2PS
O 5.0711 -4.0294 -1.6727
C -0.8112 3.5596 4.3681
H -2.1172 -1.9220 -3.8105
H -1.2755 -0.5978 -0.5656
H -1.0003 1.0367 2.6544
B 4.1879 -3.4210 -2.5208
H -4.2041 3.1380 -0.4590
C 3.1552 -2.3473 -2.0627
C 1.1436 -0.9765 -2.3441
C 0.4421 0.6928 -0.5618
H -4.1572 3.8378 1.9169
C -2.6316 1.7001 -0.2265
C -1.7069 1.5060 1.9785
C 2.4882 -0.7257 -0.3635
H -2.6492 1.3907 -1.2647
H -0.4128 -0.5653 0.9664
H 2.6802 -0.2402 0.5838
C 3.3391 -1.7126 -0.8306
H -0.6076 4.4341 3.7522
H -0.1351 2.7551 4.0764
H -1.5917 -2.1570 -2.1302
H -1.7185 0.8431 4.7830
S -0.2635 -0.5330 -3.3288
H 1.2089 -1.9843 -4.6751
C -3.5020 2.6815 0.2249
H 0.9831 1.3128 0.1550
H 2.5655 -3.0054 -4.4928
P -2.5795 3.0855 4.1872
H -3.4799 0.9657 4.9593
H 4.9487 -3.7927 -0.7539
C -2.5753 2.4949 2.4530
H 4.9362 -4.4681 -3.9686
H -0.6200 3.8234 5.4083
C -0.7656 0.0572 0.1420
O 4.2613 -3.7989 -3.8354
C 1.3758 -0.3475 -1.1156
H -0.6790 -2.9082 -3.4638
N 1.7874 -2.5361 -4.0608
H 4.1987 -1.9699 -0.2218
C -1.7252 1.0961 0.6494
C -2.5363 1.4904 5.1007
H -2.4217 1.7027 6.1637
C -1.2552 -2.0390 -3.1572
C -3.4758 3.0761 1.5609
C 2.0441 -1.9494 -2.8434
H 0.0809 1.3472 -1.3542

Structure: CSc1c(CCc2cccc(P(C)C)c2)ccc(B(O)O)c1N

28
C7H11FN8S
H 1.9037 0.3798 2.9219
H 1.9781 -3.1304 -0.6771
C -2.0136 -0.2694 -1.1043
H 2.3529 -1.7025 0.3078
C 1.6484 -2.1313 -0.3998
C 0.0851 0.0772 1.8547
N 1.2733 0.5313 -3.4161
N -1.9191 0.7379 -2.1231
N 0.2826 -0.0024 -2.7366
S 0.0289 -2.3468 0.3817
N -1.4280 1.2820 0.6371
H 1.5532 -1.5118 -1.2857
C -0.6900 0.9382 -2.7028
H -0.3149 -0.8554 4.3584
N 0.4938 -0.2502 4.3013
N -0.3494 2.0565 -3.3324
H -2.3674 1.6061 -1.8738
F -0.5387 2.3438 2.4535
C -0.6201 1.2734 1.6735
H 1.4118 -1.2939 2.7543
H 1.4476 2.3614 -4.2772
N -1.2490 0.0633 0.0885
H 0.1688 0.6839 4.5153
N 0.8698 1.7310 -3.7488
C 1.0414 -0.2869 2.9466
H -1.6295 -1.2167 -1.4691
C -0.3578 -0.6946 0.7884
H -3.0618 -0.3734 -0.8364

Structure: CSc1c(CN)c(F)nn1CNc1nn[nH]n1

38
C15H18FNO2S
H -0.3044 1.9531 -2.3460
H 1.3160 -2.6998 -2.2415
C -0.1528 1.9833 0.8890
H -1.9766 3.8392 -1.2393
H 0.4916 2.1568 1.7555
H -3.0976 -1.9049 -1.5768
C 0.5290 3.8505 -1.9942
C 1.6553 -2.7976 1.6431
C 1.6232 -1.7857 2.5839
H -0.0292 -4.0453 -0.8949
O -2.0369 0.5354 1.2659
C -0.8381 0.6521 1.1380
F 2.3740 -1.9044 3.6877
H 1.6210 2.5052 -0.2523
H -2.8635 -1.3773 0.1100
H 2.2803 -3.6630 1.8155
C -1.1588 3.1062 0.6578
N 1.7643 -3.4540 -1.7373
C 0.8863 -2.6893 0.4858
C -2.4589 -1.9778 -0.6994
C 0.0589 -0.5506 1.2836
H 0.8480 0.1110 3.1898
C 0.0785 -1.5538 0.3080
C 0.6956 1.9463 -0.4040
H -0.6711 4.0691 0.8163
H -2.0176 3.0336 1.3202
C -0.1875 2.6226 -1.4907
H -2.3714 -3.0200 -0.4023
C 0.9716 -3.7816 -0.5566
H 1.4002 -4.6694 -0.0918
H 1.5318 3.6550 -2.4210
S -0.8447 -1.3285 -1.1934
H -2.2079 2.1087 -0.9360
C -1.5217 2.9465 -0.8169
H 2.6824 -3.1282 -1.4635
O 0.1050 4.9785 -1.9374
H 0.9803 0.9336 -0.6821
C 0.8456 -0.6553 2.4274

Structure: CSc1c(CN)cc(F)cc1C(=O)[C@@H]1CC[C@@H](C=O)C1

23
C8H10N2O2S
H 2.1451 -0.9540 2.5922
O 1.4856 -2.9178 -0.2451
H -2.8830 0.6215 -0.4516
C -1.2040 1.7434 -0.6722
C -0.0598 -0.4141 0.0464
O 0.8382 -3.1713 1.8120
H -0.4582 -1.8069 -3.3542
H -1.1016 1.4442 -1.7139
H -0.9526 2.8025 -0.6155
C 0.8130 -1.0546 0.9252
H 1.8926 1.5218 2.7981
H 0.3802 2.7213 1.2584
H -2.7336 1.7823 0.6812
C 1.3517 0.9787 2.0372
N -2.6062 1.5836 -0.3028
C 0.4988 1.6493 1.1690
H 0.9998 -1.7656 -2.3361
N 1.0531 -2.4975 0.8169
C 0.0610 -1.2709 -2.5630
H 0.2276 -0.2427 -2.8744
C 1.5044 -0.3945 1.9274
S -1.0273 -1.3335 -1.1213
C -0.2247 0.9748 0.1861

Structure: CSc1c(CN)cccc1[N+](=O)[O-]

22
C7H8F3N3S
F -3.5734 0.1270 -0.1025
N 2.6624 -0.8437 0.1596
S -1.0176 -1.5786 -0.6484
C 0.0445 -1.3400 -2.0955
H 1.0819 -1.2331 -1.7898
H 1.9227 -1.1412 2.1589
H 3.3408 -1.5934 0.1910
C 1.5870 -1.1129 1.1193
C 0.0267 2.1193 1.5900
H 3.1482 0.0015 0.4337
H -0.2880 -0.4703 -2.6558
H -0.0786 -2.2325 -2.7049
H 1.1271 -2.0641 0.8654
C 0.5730 -0.0106 1.0095
C -0.6006 -0.1079 0.2442
C -1.4189 1.0255 0.2514
N -1.1207 2.1346 0.9178
H 0.2814 3.0206 2.1303
N 0.8848 1.1086 1.6718
F -2.5154 0.8798 -1.8319
C -2.7301 1.0715 -0.5245
F -3.3371 2.2396 -0.3895

Structure: CSc1c(CN)ncnc1C(F)(F)F